Computed enthalpies of isomers (gas phase, 298.15 K)

C13H17NO2 (±0.7 kcal/mol):

isomer: enthalpy above the lowest of these (kcal/mol)
- COC(=O)N1CC[C@H](Cc2ccccc2)C1: 6.5
- O=C1C[C@H](Cc2ccccc2)CCN1CO: 4.0
- C=CO[C@H](/C=C/Oc1ccccc1)N(C)C: 69.9
- CC(=O)O[C@H]1CCC[C@H](c2ccccc2)N1: 0.3
- CC(=O)c1cccc(C(=O)NCC(C)C)c1: 0.0

C5H9FN2O (±0.19 kcal/mol):

- NC/C=N\C(=O)CCF: 1.1
- NC/C=N/C(=O)CCF: 0.0

C14H16FN5O2 (±0.9 kcal/mol):

- COC(=O)c1ccc(/C(F)=N/c2c[nH]nn2)c(C(C)(C)C)n1: 0.0
- CC(C)c1cnc(CN/C=C(/C=N/O)c2cocn2)c(F)n1: 24.8

C10H13BO2 (±0.2 kcal/mol):

- Cc1ccc([C@H]2C[C@@H]2B(O)O)cc1: 0.0
- Cc1ccc([C@H]2C[C@H]2B(O)O)cc1: 0.4

C16H25NO3S (±0.3 kcal/mol):

- CS[C@H]1OCC[C@@H]1CC[C@H](CCO)c1ccccc1NO: 3.0
- CS[C@H]1OCC[C@H]1CC[C@H](CCO)c1ccccc1NO: 6.2
- CS[C@H]1OCC[C@@H]1CC[C@@H](CCO)c1ccccc1NO: 0.0
- CS[C@H]1OCC[C@H]1CC[C@@H](CCO)c1ccccc1NO: 2.5

C7H11NO2 (±0.2 kcal/mol):

- CC(=O)[C@H]1CC[C@@H](N)C1=O: 0.0
- CC(=O)[C@H]1CC[C@H](N)C1=O: 0.1

C7H8O4S (±0.2 kcal/mol):

- CS(=O)(=O)[C@H]1O[C@H]1c1ccco1: 4.3
- CS(=O)(=O)[C@H]1O[C@@H]1c1ccco1: 0.0

C9H10N2O2 (±0.2 kcal/mol):

- CC(=O)O/C=N/Cc1ccncc1: 0.4
- CC(=O)O/C=N\Cc1ccncc1: 0.0